Conformers (computed, gas phase, atoms numbered as in the SMILES, hydrogens last, from a machine-learned potential, ±0.1 kcal/mol)

**Fc1ccc([C@@H]2C[C@@H]2C2CCC2)cc1**

| conformer | shape | energy above the lowest (kcal/mol) |
| --- | --- | --- |
| 1 | C4-C5-C6-C7 148°; C7-C8-C9-C10 -164° | 0.00 |
| 2 | C4-C5-C6-C7 -36°; C7-C8-C9-C10 84° | 0.85 |
| 3 | C4-C5-C6-C7 -38°; C7-C8-C9-C10 -170° | 1.10 |
| 4 | C4-C5-C6-C7 137°; C7-C8-C9-C10 -15° | 2.13 |
| 5 | C4-C5-C6-C7 154°; C7-C8-C9-C10 -36° | 2.59 |

**Fc1ccc([C@@H]2C[C@H]2C2CCC2)cc1**

| conformer | shape | energy above the lowest (kcal/mol) |
| --- | --- | --- |
| 1 | C4-C5-C6-C7 -148°; C7-C8-C9-C10 -96° | 0.00 |
| 2 | C4-C5-C6-C7 127°; C7-C8-C9-C10 162° | 0.69 |
| 3 | C4-C5-C6-C7 -50°; C7-C8-C9-C10 34° | 1.10 |
| 4 | C4-C5-C6-C7 -37°; C7-C8-C9-C10 -69° | 1.22 |
| 5 | C4-C5-C6-C7 29°; C7-C8-C9-C10 21° | 1.27 |

**Fc1ccc([C@@H]2C[C@H]2Cc2ccccc2)cc1**

| conformer | shape | energy above the lowest (kcal/mol) |
| --- | --- | --- |
| 1 | C4-C5-C6-C7 136°; C7-C8-C9-C10 150°; C8-C9-C10-C11 81° | 0.00 |
| 2 | C4-C5-C6-C7 132°; C7-C8-C9-C10 152°; C8-C9-C10-C11 86° | 0.02 |
| 3 | C4-C5-C6-C7 31°; C7-C8-C9-C10 150°; C8-C9-C10-C11 79° | 0.14 |
| 4 | C4-C5-C6-C7 32°; C7-C8-C9-C10 -88°; C8-C9-C10-C11 88° | 0.24 |
| 5 | C4-C5-C6-C7 -28°; C7-C8-C9-C10 144°; C8-C9-C10-C11 -140° | 0.83 |

**Fc1ccc([C@@H]2C[C@H]2OC(F)(F)F)cc1**

| conformer | shape | energy above the lowest (kcal/mol) |
| --- | --- | --- |
| 1 | C4-C5-C6-C7 139°; C7-C8-O9-C10 155°; C8-O9-C10-F11 -63° | 0.00 |
| 2 | C4-C5-C6-C7 128°; C7-C8-O9-C10 -86°; C8-O9-C10-F11 64° | 0.58 |